Conformers (computed, isolated molecules, atoms numbered as in the SMILES, hydrogens last, ±0.1 kcal/mol)

**CP(C)CC(C)(C)C1CCCCCC1**

conformer: shape | energy above the lowest (kcal/mol)
1: C1-P2-C4-C5 -167°; P2-C4-C5-C6 65°; C4-C5-C8-C9 75° | 0.00
2: C1-P2-C4-C5 99°; P2-C4-C5-C6 -179°; C4-C5-C8-C9 -64° | 0.24
3: C1-P2-C4-C5 -164°; P2-C4-C5-C6 65°; C4-C5-C8-C9 -47° | 0.29
4: C1-P2-C4-C5 165°; P2-C4-C5-C6 -178°; C4-C5-C8-C9 -45° | 0.66
5: C1-P2-C4-C5 -97°; P2-C4-C5-C6 52°; C4-C5-C8-C9 46° | 1.01

**CC(=O)NC(=S)NC#N**

1: C1-C2-N4-C5 -179°; C2-N4-C5-S6 -180°; N4-C5-N7-C8 180°; hydrogen bond N7-H···O3 1.78 Å | 0.00
2: C1-C2-N4-C5 0°; C2-N4-C5-S6 0°; N4-C5-N7-C8 0° | 6.09

**O=C(OC(F)(F)F)C(=O)c1cccs1**

1: O1-C2-O3-C4 1°; C2-O3-C4-F5 -180°; O1-C2-C8-O9 -154°; C2-C8-C10-C11 3° | 0.00
2: O1-C2-O3-C4 0°; C2-O3-C4-F5 -61°; O1-C2-C8-O9 180°; C2-C8-C10-C11 -180° | 0.31
3: O1-C2-O3-C4 -166°; C2-O3-C4-F5 -89°; O1-C2-C8-O9 -123°; C2-C8-C10-C11 2° | 4.06

**COC(C)(C)CC(F)(F)F**

1: C1-O2-C3-C4 -65°; O2-C3-C6-C7 -180°; C3-C6-C7-F8 62° | 0.00
2: C1-O2-C3-C4 54°; O2-C3-C6-C7 -171°; C3-C6-C7-F8 -56° | 0.18
3: C1-O2-C3-C4 56°; O2-C3-C6-C7 -56°; C3-C6-C7-F8 60° | 0.24
4: C1-O2-C3-C4 64°; O2-C3-C6-C7 104°; C3-C6-C7-F8 67° | 1.69